Tautomers (computed, gas phase, 298.15 K, ±0.014 to 0.03 eV)

tautomer A: tautomer B | ΔH (A to B) (eV) | ΔG (A to B) (eV)
C=C(O)C=C=CCC(F)(F)F: CC(=O)C=C=CCC(F)(F)F | -0.509 | -0.528
CC(C)C(N=C(O)c1ccccc1)C(F)(F)F: CC(C)C(NC(=O)c1ccccc1)C(F)(F)F | -0.598 | -0.610
O=[N+]([O-])CN=C(O)NCC1CC1: O=C(NCC1CC1)NC[N+](=O)[O-] | -0.594 | -0.630
[O-][N+](O)=CN=C(O)NCC1CC1: O=C(NCC1CC1)NC[N+](=O)[O-] | -0.731 | -0.752
O=[N+]([O-])CNC(O)=NCC1CC1: O=C(NCC1CC1)NC[N+](=O)[O-] | -0.741 | -0.748
O=C(NC=[N+]([O-])O)NCC1CC1: O=C(NCC1CC1)NC[N+](=O)[O-] | -0.487 | -0.463
C#Cc1ccn[nH]1: C#Cc1cc[nH]n1 | 0.030 | 0.031
NCNC(O)=NCBr: NCNC(=O)NCBr | -0.609 | -0.597
NCN=C(O)NCBr: NCNC(=O)NCBr | -0.544 | -0.561
NC(=O)c1c[nH]nc1C(=O)O: NC(=O)c1cn[nH]c1C(=O)O | -0.100 | -0.105
NC(=O)C1C=NN=C1C(=O)O: NC(=O)c1cn[nH]c1C(=O)O | -1.292 | -1.281
N=C(O)c1c[nH]nc1C(=O)O: NC(=O)c1cn[nH]c1C(=O)O | -0.727 | -0.735
N=C(O)c1cn[nH]c1C(=O)O: NC(=O)c1cn[nH]c1C(=O)O | -0.582 | -0.605
C#CCC=C(O)Br: C#CCCC(=O)Br | -0.873 | -0.866
COC(O)=CC(O)CS: COC(=O)CC(O)CS | -1.112 | -1.109